## Acidities of COCNC1CC1C (computed, gas phase, 298.15 K, ±0.5 kcal/mol)

ion formed: atom | deprotonation enthalpy (kcal/mol)
- COC[N-]C1CC1C: N | 379.7